Reaction enthalpies from bond strengths (calculated, isolated molecules, 298.15 K, bond dissociation enthalpies in kJ/mol, ±2 kJ/mol)

FC(F)C1C=CCC=C1 + C → CF + FCC1C=CCC=C1
Broken: F-C in FC(F)C1C=CCC=C1 510.6, C-H in C 438.0
Formed: F-C in CF 461.5, C-H in FCC1C=CCC=C1 418.5
ΔH = 948.6 - 880.0 = 68.6 kJ/mol